# Enthalpies of isomers (computed, gas phase, 298.15 K)

## C9H18N2O (±0.01 eV)

isomer,ΔH relative to the lowest isomer listed (eV)
CC(C)[C@H]1CN[C@@H]2NCOC[C@@H]21,0.000
CC(C)[C@H]1CN[C@H]2NCOC[C@H]21,0.092
CC(C)[C@H]1CN[C@H]2NCOC[C@@H]21,0.262
CC(C)[C@H]1CN[C@@H]2NCOC[C@H]21,0.373

## C11H14N2O4 (±0.03 eV)

isomer,ΔH relative to the lowest isomer listed (eV)
CC(=O)NCOC(=O)OCc1ccc(N)cc1,0.000
COC(=O)CNC(=O)[C@H](N)Oc1ccccc1,0.784
NC[C@H](CC(=O)O)Cc1ccc([N+](=O)[O-])cc1,2.932
CC(=O)NC[C@H](CO)c1ccc([N+](=O)[O-])cc1,3.057
C[C@H](Cc1ccc(N)cc1)OC(=O)C[N+](=O)[O-],3.164
COC(=O)[C@H](CN)Cc1ccc([N+](=O)[O-])cc1,3.394
O=CN(CCCO)Cc1ccc([N+](=O)[O-])cc1,3.573
N=C(CCCO)OCc1ccc([N+](=O)[O-])cc1,3.983
COCCN(C=O)Cc1ccc([N+](=O)[O-])cc1,4.084
COCCOC(=N)Cc1ccc([N+](=O)[O-])cc1,4.435
COCCC(=N)OCc1ccc([N+](=O)[O-])cc1,4.443
COC/N=C(\Cc1ccc([N+](=O)[O-])cc1)OC,4.665

## C12H11NO2 (±0.011 eV)

isomer,ΔH relative to the lowest isomer listed (eV)
N#Cc1ccc(/C=C(\O)C[C@H]2CO2)cc1,0.000
N#Cc1ccc(/C=C(/O)C[C@H]2CO2)cc1,0.132

## C6H12O (±0.007 eV)

isomer,ΔH relative to the lowest isomer listed (eV)
CC[C@H]1CC[C@@H]1O,0.000
CC[C@H]1CC[C@H]1O,0.054

## C3H6BrNOS (±0.007 eV)

isomer,ΔH relative to the lowest isomer listed (eV)
C[S@](=O)C/N=C\Br,0.000
C[S@](=O)C/N=C/Br,0.050

## C11H14F3NSi (±0.03 eV)

isomer,ΔH relative to the lowest isomer listed (eV)
C[Si](C)(CC(F)(F)F)c1cnc2c(c1)CC2,0.000
CN(/C=C/[SiH3])Cc1ccc(C(F)(F)F)cc1,1.004
CN(/C=C/c1ccc(C(F)(F)F)cc1)C[SiH3],1.153

## C10H20FNO2S (±0.011 eV)

isomer,ΔH relative to the lowest isomer listed (eV)
C[C@H]1CC[C@](F)(CN)C[C@]1(C)S(C)(=O)=O,0.000
C[C@H]1CC[C@@](F)(CN)C[C@@]1(C)S(C)(=O)=O,0.072
C[C@H]1CC[C@](F)(CN)C[C@@]1(C)S(C)(=O)=O,0.163
C[C@H]1CC[C@@](F)(CN)C[C@]1(C)S(C)(=O)=O,0.228

## C7H9F3O3 (±0.01 eV)

isomer,ΔH relative to the lowest isomer listed (eV)
O=C(/C=C(\O)C(F)(F)F)CCCO,0.000
O=C(/C=C(/O)C(F)(F)F)CCCO,0.550